Computed conformers (isolated molecules, atoms numbered as in the SMILES, hydrogens last, ±0.4 kJ/mol)

O/C=C/C=C\C=C\C(F)(F)F:

conformer	shape	relative energy (kJ/mol)
1	H12-O1-C2-C3 0°; C2-C3-C4-C5 -180°; C4-C5-C6-C7 -180°; C6-C7-C8-F9 -121°	0.0
2	H12-O1-C2-C3 -180°; C2-C3-C4-C5 -180°; C4-C5-C6-C7 180°; C6-C7-C8-F9 -121°	4.0
3	H12-O1-C2-C3 -1°; C2-C3-C4-C5 178°; C4-C5-C6-C7 -40°; C6-C7-C8-F9 -122°	12.7
4	H12-O1-C2-C3 -3°; C2-C3-C4-C5 -41°; C4-C5-C6-C7 172°; C6-C7-C8-F9 -120°	13.8
5	H12-O1-C2-C3 -180°; C2-C3-C4-C5 -177°; C4-C5-C6-C7 38°; C6-C7-C8-F9 -120°	17.5

O=C(Nc1cccc(Cl)c1)[C@]1(/C=N/O)CS1:

conformer	shape	relative energy (kJ/mol)
1	O1-C2-N3-C4 0°; C2-N3-C4-C5 5°; O1-C2-C11-C12 160°; C2-C11-C12-N13 13°; C12-N13-O14-H23 179°; hydrogen bond N3-H···N13 1.92 Å	0.0
2	O1-C2-N3-C4 0°; C2-N3-C4-C5 -177°; O1-C2-C11-C12 159°; C2-C11-C12-N13 14°; C12-N13-O14-H23 179°; hydrogen bond N3-H···N13 1.93 Å	0.5
3	O1-C2-N3-C4 3°; C2-N3-C4-C5 5°; O1-C2-C11-C12 23°; C2-C11-C12-N13 -135°; C12-N13-O14-H23 -178°	2.5
4	O1-C2-N3-C4 3°; C2-N3-C4-C5 -178°; O1-C2-C11-C12 23°; C2-C11-C12-N13 -134°; C12-N13-O14-H23 -178°	2.7

O=C(Nc1cccc(Cl)c1)[C@]1(/C=N\O)CS1:

conformer	shape	relative energy (kJ/mol)
1	O1-C2-N3-C4 1°; C2-N3-C4-C5 -4°; O1-C2-C11-C12 130°; C2-C11-C12-N13 80°; C12-N13-O14-H23 176°; hydrogen bond N3-H···O14 1.93 Å	0.0
2	O1-C2-N3-C4 0°; C2-N3-C4-C5 180°; O1-C2-C11-C12 132°; C2-C11-C12-N13 80°; C12-N13-O14-H23 175°; hydrogen bond N3-H···O14 1.93 Å	0.5
3	O1-C2-N3-C4 1°; C2-N3-C4-C5 4°; O1-C2-C11-C12 -132°; C2-C11-C12-N13 -86°; C12-N13-O14-H23 -178°; hydrogen bond N3-H···O14 1.99 Å	10.0

C=CCCOC(=S)CC#N:

conformer	shape	relative energy (kJ/mol)
1	C1-C2-C3-C4 119°; C2-C3-C4-O5 62°; C3-C4-O5-C6 -174°; C4-O5-C6-S7 -3°; O5-C6-C8-C9 -42°	0.0
2	C1-C2-C3-C4 118°; C2-C3-C4-O5 -67°; C3-C4-O5-C6 -180°; C4-O5-C6-S7 -2°; O5-C6-C8-C9 -49°	1.0
3	C1-C2-C3-C4 -115°; C2-C3-C4-O5 -176°; C3-C4-O5-C6 177°; C4-O5-C6-S7 2°; O5-C6-C8-C9 55°	1.8
4	C1-C2-C3-C4 -111°; C2-C3-C4-O5 62°; C3-C4-O5-C6 84°; C4-O5-C6-S7 4°; O5-C6-C8-C9 72°	2.2
5	C1-C2-C3-C4 -118°; C2-C3-C4-O5 64°; C3-C4-O5-C6 -179°; C4-O5-C6-S7 -2°; O5-C6-C8-C9 -56°	2.2

C=CC/C=C(/c1ccc(C#N)cc1)C1CC1:

conformer	shape	relative energy (kJ/mol)
1	C1-C2-C3-C4 -11°; C2-C3-C4-C5 112°; C4-C5-C6-C7 -148°; C4-C5-C14-C15 -129°	0.0
2	C1-C2-C3-C4 -115°; C2-C3-C4-C5 -117°; C4-C5-C6-C7 -34°; C4-C5-C14-C15 64°	1.6
3	C1-C2-C3-C4 9°; C2-C3-C4-C5 -100°; C4-C5-C6-C7 37°; C4-C5-C14-C15 -140°	2.1
4	C1-C2-C3-C4 -116°; C2-C3-C4-C5 -117°; C4-C5-C6-C7 35°; C4-C5-C14-C15 -136°	2.7
5	C1-C2-C3-C4 -117°; C2-C3-C4-C5 -107°; C4-C5-C6-C7 35°; C4-C5-C14-C15 -67°	2.8

C=CC/C=C(\c1ccc(C#N)cc1)C1CC1:

conformer	shape	relative energy (kJ/mol)
1	C1-C2-C3-C4 9°; C2-C3-C4-C5 -109°; C4-C5-C6-C7 -129°; C4-C5-C14-C15 -31°	0.0
2	C1-C2-C3-C4 -117°; C2-C3-C4-C5 -125°; C4-C5-C6-C7 132°; C4-C5-C14-C15 -16°	1.8
3	C1-C2-C3-C4 -124°; C2-C3-C4-C5 111°; C4-C5-C6-C7 -59°; C4-C5-C14-C15 100°	2.7
4	C1-C2-C3-C4 115°; C2-C3-C4-C5 115°; C4-C5-C6-C7 120°; C4-C5-C14-C15 99°	3.7